## Conformers (calculated, gas phase, atoms numbered as in the SMILES, hydrogens last, ±0.004 eV)

### CC(C)(C)[C@H]1NC[C@H]2CCCS[C@H]21

conformer: shape, energy above the lowest (eV)
- 1: C1-C2-C5-N6 -175°; C7 on C8 axial; C5 on C13 equatorial, 0.000
- 2: C1-C2-C5-N6 72°, 0.062
- 3: C1-C2-C5-N6 -170°, 0.128
- 4: C1-C2-C5-N6 -177°, 0.129
- 5: C1-C2-C5-N6 -168°, 0.147

### CC(C)(C)[C@H]1NC[C@H]2CCCS[C@@H]21

- 1: C1-C2-C5-N6 63°; C7 on C8 equatorial; C5 on C13 equatorial, 0.000
- 2: C1-C2-C5-N6 -59°; C7 on C8 equatorial; C5 on C13 equatorial, 0.056
- 3: C1-C2-C5-N6 64°, 0.157
- 4: C1-C2-C5-N6 -58°, 0.221

### CC(C)(C)[C@H]1NC[C@@H]2CCCS[C@H]21

- 1: C1-C2-C5-N6 171°; C7 on C8 equatorial; C5 on C13 equatorial, 0.000
- 2: C1-C2-C5-N6 -69°; C7 on C8 equatorial; C5 on C13 equatorial, 0.062
- 3: C1-C2-C5-N6 -62°, 0.232
- 4: C1-C2-C5-N6 174°, 0.266

### CC(C)(C)[C@H]1NC[C@@H]2CCCS[C@@H]21

- 1: C1-C2-C5-N6 -59°, 0.000
- 2: C1-C2-C5-N6 -61°, 0.051
- 3: C1-C2-C5-N6 -179°, 0.122

### CC(C)(C)[C@H]1NCC[C@H]1/C=C/c1nc[nH]c1S(N)(=O)=O

- 1: C1-C2-C5-N6 -170°; C8-C9-C10-C11 25°; C10-C11-C12-N13 32°; N15-C16-S17-N18 -110°; C16-S17-N18-H41 -65°; hydrogen bond N18-H···N6 2.17 Å, 0.000
- 2: C1-C2-C5-N6 69°; C8-C9-C10-C11 -122°; C10-C11-C12-N13 4°; N15-C16-S17-N18 -88°; C16-S17-N18-H41 125°, 0.082
- 3: C1-C2-C5-N6 70°; C8-C9-C10-C11 -120°; C10-C11-C12-N13 180°; N15-C16-S17-N18 -116°; C16-S17-N18-H41 104°, 0.088
- 4: C1-C2-C5-N6 -54°; C8-C9-C10-C11 -119°; C10-C11-C12-N13 -6°; N15-C16-S17-N18 96°; C16-S17-N18-H41 -117°, 0.090
- 5: C1-C2-C5-N6 56°; C8-C9-C10-C11 4°; C10-C11-C12-N13 -7°; N15-C16-S17-N18 99°; C16-S17-N18-H41 -63°, 0.133

### CC(C)(C)[C@H]1NCC[C@H]2CCCCC[C@@]21[N+](=O)[O-]

- 1: C1-C2-C5-N6 -52°; C14-C15-N16-O17 170°; C2 on C5 equatorial; C10 on C9 equatorial; C14 on C15 equatorial; N16 on C15 axial, 0.000
- 2: C1-C2-C5-N6 -175°; C14-C15-N16-O17 167°; C2 on C5 equatorial; C10 on C9 equatorial; C14 on C15 equatorial; N16 on C15 axial, 0.089
- 3: C1-C2-C5-N6 -175°; C14-C15-N16-O17 165°; C2 on C5 equatorial; C10 on C9 equatorial; C14 on C15 equatorial; N16 on C15 axial, 0.098